Reaction enthalpies from bond strengths, computed (isolated molecules, 298.15 K, bond dissociation enthalpies in kJ/mol, machine-learned potential, ±2 kJ/mol)

NCNC(=O)CC1CC1 + hydrogen peroxide (OO) → O=C(CC1CC1)NCO + hydroxylamine (NO)
Broken: C-N in NCNC(=O)CC1CC1 346.0, O-O in hydrogen peroxide (OO) 209.5
Formed: C-O in O=C(CC1CC1)NCO 388.9, N-O in hydroxylamine (NO) 265.9
ΔH = 555.5 - 654.8 = -99.3 kJ/mol